Distorted molecules: calculated positions (Å) and forces (kcal/mol/Å, ±0.2); atoms in the order of the SMILES, hydrogens last

**CO[C@@](O)(CCC#N)C(C)=O**

Energy above the relaxed shape: 60.6 kcal/mol

atom  x (Å)   y (Å)   z (Å)   Fx (kcal/mol/Å)  Fy (kcal/mol/Å)  Fz (kcal/mol/Å)
C1    -0.723  2.319   -0.760  160.6            -54.8            44.3
O2    -0.786  0.905   -0.482  -45.1            18.4             -25.2
C3    0.178   0.333   0.276   47.5             -44.2            -15.9
O4    0.342   0.888   1.497   21.7             34.4             23.2
C5    -0.207  -1.142  0.529   -71.0            70.4             12.7
C6    -1.511  -1.140  1.432   53.6             -48.0            30.7
C7    -1.958  -2.556  1.638   137.3            449.4            -43.8
N8    -2.261  -3.548  1.725   -130.4           -428.7           39.5
C9    1.624   0.390   -0.518  -152.7           -62.8            -15.0
C10   1.696   -0.300  -1.782  -119.6           -71.2            6.2
O11   2.493   0.897   0.015   127.2            77.7             73.5
H12   -1.444  2.543   -1.372  -93.6            27.5             -70.4
H13   0.308   2.530   -1.276  -39.4            -5.6             12.2
H14   -0.656  2.870   0.137   -11.6            15.3             23.1
H15   1.231   1.288   1.475   -5.3             0.4              6.4
H16   -0.417  -1.566  -0.386  -12.6            -28.3            -43.7
H17   0.524   -1.655  1.018   50.8             -28.1            29.3
H18   -2.289  -0.636  0.969   -30.6            27.0             -17.7
H19   -1.268  -0.710  2.441   -7.7             -5.8             -25.8
H20   1.757   -1.409  -1.633  -6.4             17.5             7.9
H21   2.500   -0.111  -2.288  106.1            37.5             -67.5
H22   0.769   -0.176  -2.410  21.3             2.1              16.2

**CC(=O)C[C@@H]1CC[C@H]1S**

Energy above the relaxed shape: 204.7 kcal/mol

atom  x (Å)   y (Å)   z (Å)   Fx (kcal/mol/Å)  Fy (kcal/mol/Å)  Fz (kcal/mol/Å)
C1    1.021   -2.726  -0.002  -215.0           -15.3            -66.9
C2    0.833   -1.407  -0.809  421.1            -177.9           117.6
O3    2.090   -1.063  -0.916  -82.3            38.4             -31.9
C4    -0.233  -0.780  -1.029  -183.0           194.9            -142.8
C5    -0.645  0.275   -0.085  -13.0            -47.7            156.3
C6    -1.630  1.414   -0.059  -225.8           -166.9           -85.0
C7    -0.931  2.188   0.716   97.3             204.1            161.2
C8    0.210   1.350   0.552   191.6            -3.9             -120.8
S9    1.575   1.049   1.729   -73.6            51.4             68.2
H10   0.176   -2.559  0.733   28.7             -18.2            7.5
H11   0.170   -3.543  -0.796  62.2             36.4             50.6
H12   1.877   -3.230  0.333   28.4             2.6              -2.5
H13   0.056   -0.033  -1.910  -14.5            -41.3            15.5
H14   -0.960  -1.487  -1.347  -31.7            -2.2             -3.3
H15   -0.786  -0.330  0.950   -13.5            21.7             -40.8
H16   -2.783  1.216   0.142   49.4             -3.4             9.1
H17   -1.795  1.813   -0.935  -2.8             45.0             -121.3
H18   -0.862  3.314   0.657   10.1             -19.8            -39.0
H19   -1.224  2.370   1.694   -20.3            -32.0            61.3
H20   1.016   1.860   -0.563  -54.8            -26.7            61.9
H21   2.459   0.379   1.171   41.3             -39.3            -54.9